Computed isomers (gas phase, 298.15 K, ±1.1 kJ/mol):

C6H11NO5S:

| isomer | ΔH relative to the lowest isomer listed (kJ/mol) |
| --- | --- |
| NC(=O)[C@H]1CCC[C@H]1OS(=O)(=O)O | 4.8 |
| NC(=O)[C@H]1CCC[C@@H]1OS(=O)(=O)O | 0.0 |

C9H5N3O4:

| isomer | ΔH relative to the lowest isomer listed (kJ/mol) |
| --- | --- |
| N#Cc1ccc([N+](=O)[O-])cc1/C=N\OC=O | 10.9 |
| N#Cc1ccc([N+](=O)[O-])cc1/C=N/OC=O | 0.0 |

C13H8BrN3:

| isomer | ΔH relative to the lowest isomer listed (kJ/mol) |
| --- | --- |
| N#C/C(=C/c1ccc(Br)cc1)c1cnccn1 | 20.6 |
| N#C/C(=C\c1ccc(Br)cc1)c1cnccn1 | 0.0 |